Calculated reaction thermochemistry (isolated molecules, 298.15 K, from a machine-learned potential, ±3 kJ/mol):

| reaction | heat of reaction (kJ/mol) | ΔG (kJ/mol) |
| --- | --- | --- |
| CC(C)c1cc(N)on1 + ClCl (chlorine) → CC(CCl)c1cc(N)on1 + Cl (hydrogen chloride) | -117.8 | -114.7 |
| CCCOC(F)(F)F + ClCl (chlorine) → CCC(Cl)OC(F)(F)F + Cl (hydrogen chloride) | -122.3 | -119.1 |
| NN1CCC(Br)C1 + N (ammonia) → NC1CCN(N)C1 + Br (hydrogen bromide) | 16.2 | 19.1 |